**Enthalpies of isomers, calculated (isolated molecules, 298.15 K)**

C8H7ClFNO (±0.9 kJ/mol)

isomer: ΔH relative to the lowest isomer listed (kJ/mol)
O/N=C(\F)Cc1ccc(Cl)cc1: 0.0
O/N=C(/F)Cc1ccc(Cl)cc1: 3.6

C16H27N3OS (±1.3 kJ/mol)

C=C[C@@]1(/N=N/[C@@H]2CC[C@@H]3CCCCO[C@H]3CN2)CCSC1: 0.0
C=C[C@@]1(/N=N/[C@@H]2CC[C@H]3CCCCO[C@H]3CN2)CCSC1: 4.9
C=C[C@@]1(/N=N/[C@H]2CC[C@@H]3CCCCO[C@@H]3CN2)CCSC1: 13.9

C11H8N2O (±3 kJ/mol)

O=C(c1cccnc1)c1cccnc1: 0.0
O=C(c1ccccc1)c1cnccn1: 7.3
C=C(C#N)C#Cc1cccc(NO)c1: 343.1

C17H13N (±1.2 kJ/mol)

C(=N\c1ccccc1)/c1ccc2ccccc2c1: 0.0
C(=N/c1ccccc1)/c1ccc2ccccc2c1: 21.1

C9H14O5 (±1 kJ/mol)

CC(=O)OCC(=O)O[C@@H](C)C[C@H]1CO1: 0.0
CC(=O)OCC(=O)O[C@@H](C)C[C@@H]1CO1: 1.9

C12H17N5O (±1.2 kJ/mol)

O=C(/C(=N\C1CCCC1)C1CCC1)n1ncnn1: 0.0
O=C(/C(=N/C1CCCC1)C1CCC1)n1ncnn1: 4.0

C7H11NO (±0.8 kJ/mol)

C/C=N/C(=O)CC1CC1: 0.0
C/C=N\C(=O)CC1CC1: 5.3

C12H19FN4O5 (±1.3 kJ/mol)

NN[C@@]1(C(N)=O)CCC[C@@H]2[C@H]1C[C@H](C(=O)O)C[C@]2(F)[N+](=O)[O-]: 0.0
NN[C@@]1(C(N)=O)CCC[C@@H]2[C@@H]1C[C@H](C(=O)O)C[C@@]2(F)[N+](=O)[O-]: 0.8
NN[C@@]1(C(N)=O)CCC[C@H]2[C@@H]1C[C@@H](C(=O)O)C[C@]2(F)[N+](=O)[O-]: 4.7
NN[C@@]1(C(N)=O)CCC[C@@H]2[C@H]1C[C@@H](C(=O)O)C[C@@]2(F)[N+](=O)[O-]: 17.9